Conformers of CCCOC(=O)NCC(=O)OC (computed, isolated molecules, atoms numbered as in the SMILES, hydrogens last, from a machine-learned potential, ±0.4 kJ/mol)

| conformer | shape | relative energy (kJ/mol) |
| --- | --- | --- |
| 1 | C1-C2-C3-O4 64°; C2-C3-O4-C5 -100°; C3-O4-C5-O6 -4°; O4-C5-N7-C8 -163°; C5-N7-C8-C9 72° | 0.0 |
| 2 | C1-C2-C3-O4 -64°; C2-C3-O4-C5 176°; C3-O4-C5-O6 0°; O4-C5-N7-C8 -176°; C5-N7-C8-C9 169° | 0.4 |
| 3 | C1-C2-C3-O4 -180°; C2-C3-O4-C5 180°; C3-O4-C5-O6 0°; O4-C5-N7-C8 -180°; C5-N7-C8-C9 180° | 0.9 |
| 4 | C1-C2-C3-O4 65°; C2-C3-O4-C5 -104°; C3-O4-C5-O6 -3°; O4-C5-N7-C8 178°; C5-N7-C8-C9 -178° | 1.3 |
| 5 | C1-C2-C3-O4 -63°; C2-C3-O4-C5 -180°; C3-O4-C5-O6 0°; O4-C5-N7-C8 -165°; C5-N7-C8-C9 78° | 1.5 |